**Calculated reaction energies (gas phase, 298.15 K, ±0.02 eV)**

reaction                                               type                                             ΔH (eV)
Nc1ncsn1 + ClCl = Nc1nsc(Cl)n1 + Cl                    chlorination of the aromatic ring                -1.158
Nc1ncsn1 + O[N+](=O)[O-] = Nc1nsc([N+](=O)[O-])n1 + O  nitration of the aromatic ring with nitric acid  -0.926